Computed bond strengths (gas phase, 298.15 K, machine-learned potential, ±1.9 kJ/mol)

C=CNC(C=C)CF

{"bond": "C-N", "radicals_formed": "C=C[NH] + C=C[CH]CF", "bond_dissociation_enthalpy_kj_per_mol": 245}
{"bond": "C-C", "radicals_formed": "C=C[CH]NC=C + [CH2]F", "bond_dissociation_enthalpy_kj_per_mol": 293}
{"bond": "C-H", "radicals_formed": "C=CN[C](C=C)CF + [H]", "bond_dissociation_enthalpy_kj_per_mol": 326}
{"bond": "N-H", "radicals_formed": "C=C[N]C(C=C)CF + [H]", "bond_dissociation_enthalpy_kj_per_mol": 364}
{"bond": "C-C", "radicals_formed": "C=CN[CH]CF + [CH]=C", "bond_dissociation_enthalpy_kj_per_mol": 379}
{"bond": "C-N", "radicals_formed": "[CH]=C + C=CC([NH])CF", "bond_dissociation_enthalpy_kj_per_mol": 422}
{"bond": "C-H", "radicals_formed": "C=CNC([CH]F)C=C + [H]", "bond_dissociation_enthalpy_kj_per_mol": 424}
{"bond": "C-H", "radicals_formed": "C=[C]NC(C=C)CF + [H]", "bond_dissociation_enthalpy_kj_per_mol": 452}
{"bond": "C-H", "radicals_formed": "C=[C]C(CF)NC=C + [H]", "bond_dissociation_enthalpy_kj_per_mol": 457}
{"bond": "C-H", "radicals_formed": "[CH]=CC(CF)NC=C + [H]", "bond_dissociation_enthalpy_kj_per_mol": 467}
{"bond": "C-H", "radicals_formed": "[CH]=CNC(C=C)CF + [H]", "bond_dissociation_enthalpy_kj_per_mol": 473}
{"bond": "C-F", "radicals_formed": "[CH2]C(C=C)NC=C + [F]", "bond_dissociation_enthalpy_kj_per_mol": 477}

C=CNC(C=C)CN

{"bond": "C-N", "radicals_formed": "C=C[NH] + C=C[CH]CN", "bond_dissociation_enthalpy_kj_per_mol": 253}
{"bond": "C-C", "radicals_formed": "C=C[CH]NC=C + [CH2]N", "bond_dissociation_enthalpy_kj_per_mol": 261}
{"bond": "C-H", "radicals_formed": "C=CN[C](C=C)CN + [H]", "bond_dissociation_enthalpy_kj_per_mol": 336}
{"bond": "N-H", "radicals_formed": "C=C[N]C(C=C)CN + [H]", "bond_dissociation_enthalpy_kj_per_mol": 362}
{"bond": "C-N", "radicals_formed": "[CH2]C(C=C)NC=C + [NH2]", "bond_dissociation_enthalpy_kj_per_mol": 371}
{"bond": "C-C", "radicals_formed": "C=CN[CH]CN + [CH]=C", "bond_dissociation_enthalpy_kj_per_mol": 382}
{"bond": "C-H", "radicals_formed": "C=CNC([CH]N)C=C + [H]", "bond_dissociation_enthalpy_kj_per_mol": 388}
{"bond": "C-N", "radicals_formed": "[CH]=C + C=CC([NH])CN", "bond_dissociation_enthalpy_kj_per_mol": 422}
{"bond": "N-H", "radicals_formed": "C=CNC(C=C)C[NH] + [H]", "bond_dissociation_enthalpy_kj_per_mol": 424}
{"bond": "C-H", "radicals_formed": "C=[C]NC(C=C)CN + [H]", "bond_dissociation_enthalpy_kj_per_mol": 446}
{"bond": "C-H", "radicals_formed": "C=[C]C(CN)NC=C + [H]", "bond_dissociation_enthalpy_kj_per_mol": 450}
{"bond": "C-H", "radicals_formed": "[CH]=CC(CN)NC=C + [H]", "bond_dissociation_enthalpy_kj_per_mol": 466}
{"bond": "C-H", "radicals_formed": "[CH]=CNC(C=C)CN + [H]", "bond_dissociation_enthalpy_kj_per_mol": 481}

C=CNC(C=C)OC

{"bond": "C-N", "radicals_formed": "C=C[NH] + C=C[CH]OC", "bond_dissociation_enthalpy_kj_per_mol": 241}
{"bond": "C-O", "radicals_formed": "C=C[CH]NC=C + C[O]", "bond_dissociation_enthalpy_kj_per_mol": 284}
{"bond": "C-H", "radicals_formed": "C=CN[C](C=C)OC + [H]", "bond_dissociation_enthalpy_kj_per_mol": 337}
{"bond": "C-O", "radicals_formed": "C=CNC([O])C=C + [CH3]", "bond_dissociation_enthalpy_kj_per_mol": 351}
{"bond": "N-H", "radicals_formed": "C=C[N]C(C=C)OC + [H]", "bond_dissociation_enthalpy_kj_per_mol": 367}
{"bond": "C-C", "radicals_formed": "C=CN[CH]OC + [CH]=C", "bond_dissociation_enthalpy_kj_per_mol": 395}
{"bond": "C-H", "radicals_formed": "[CH2]OC(C=C)NC=C + [H]", "bond_dissociation_enthalpy_kj_per_mol": 404}
{"bond": "C-N", "radicals_formed": "[CH]=C + C=CC([NH])OC", "bond_dissociation_enthalpy_kj_per_mol": 421}
{"bond": "C-H", "radicals_formed": "C=[C]NC(C=C)OC + [H]", "bond_dissociation_enthalpy_kj_per_mol": 446}
{"bond": "C-H", "radicals_formed": "C=[C]C(NC=C)OC + [H]", "bond_dissociation_enthalpy_kj_per_mol": 460}
{"bond": "C-H", "radicals_formed": "[CH]=CC(NC=C)OC + [H]", "bond_dissociation_enthalpy_kj_per_mol": 467}
{"bond": "C-H", "radicals_formed": "[CH]=CNC(C=C)OC + [H]", "bond_dissociation_enthalpy_kj_per_mol": 472}

C=CNC(C=C)S(C)=O

{"bond": "C-S", "radicals_formed": "C=C[CH]NC=C + C[S]=O", "bond_dissociation_enthalpy_kj_per_mol": 141}
{"bond": "C-S", "radicals_formed": "C=CNC(C=C)[S]=O + [CH3]", "bond_dissociation_enthalpy_kj_per_mol": 234}
{"bond": "C-N", "radicals_formed": "C=C[NH] + C=C[CH]S(C)=O", "bond_dissociation_enthalpy_kj_per_mol": 247}
{"bond": "C-H", "radicals_formed": "C=CN[C](C=C)S(C)=O + [H]", "bond_dissociation_enthalpy_kj_per_mol": 332}
{"bond": "N-H", "radicals_formed": "C=C[N]C(C=C)S(C)=O + [H]", "bond_dissociation_enthalpy_kj_per_mol": 359}
{"bond": "C-C", "radicals_formed": "C=CN[CH]S(C)=O + [CH]=C", "bond_dissociation_enthalpy_kj_per_mol": 375}
{"bond": "C-N", "radicals_formed": "[CH]=C + C=CC([NH])S(C)=O", "bond_dissociation_enthalpy_kj_per_mol": 417}
{"bond": "C-H", "radicals_formed": "[CH2]S(=O)C(C=C)NC=C + [H]", "bond_dissociation_enthalpy_kj_per_mol": 426}
{"bond": "C-H", "radicals_formed": "C=[C]NC(C=C)S(C)=O + [H]", "bond_dissociation_enthalpy_kj_per_mol": 449}
{"bond": "C-H", "radicals_formed": "C=[C]C(NC=C)S(C)=O + [H]", "bond_dissociation_enthalpy_kj_per_mol": 459}
{"bond": "C-H", "radicals_formed": "[CH]=CC(NC=C)S(C)=O + [H]", "bond_dissociation_enthalpy_kj_per_mol": 468}
{"bond": "C-H", "radicals_formed": "[CH]=CNC(C=C)S(C)=O + [H]", "bond_dissociation_enthalpy_kj_per_mol": 476}

C=CNC(C=C)[N+](=O)[O-]

{"bond": "C-N", "radicals_formed": "C=C[CH]NC=C + O=[N+][O-]", "bond_dissociation_enthalpy_kj_per_mol": 176}
{"bond": "C-N", "radicals_formed": "C=C[NH] + C=C[CH][N+](=O)[O-]", "bond_dissociation_enthalpy_kj_per_mol": 249}
{"bond": "C-H", "radicals_formed": "C=CN[C](C=C)[N+](=O)[O-] + [H]", "bond_dissociation_enthalpy_kj_per_mol": 323}
{"bond": "C-C", "radicals_formed": "C=CN[CH][N+](=O)[O-] + [CH]=C", "bond_dissociation_enthalpy_kj_per_mol": 352}
{"bond": "N-H", "radicals_formed": "C=C[N]C(C=C)[N+](=O)[O-] + [H]", "bond_dissociation_enthalpy_kj_per_mol": 378}
{"bond": "C-N", "radicals_formed": "[CH]=C + C=CC([NH])[N+](=O)[O-]", "bond_dissociation_enthalpy_kj_per_mol": 429}
{"bond": "C-H", "radicals_formed": "C=[C]NC(C=C)[N+](=O)[O-] + [H]", "bond_dissociation_enthalpy_kj_per_mol": 457}
{"bond": "C-H", "radicals_formed": "C=[C]C(NC=C)[N+](=O)[O-] + [H]", "bond_dissociation_enthalpy_kj_per_mol": 460}
{"bond": "C-H", "radicals_formed": "[CH]=CC(NC=C)[N+](=O)[O-] + [H]", "bond_dissociation_enthalpy_kj_per_mol": 467}
{"bond": "C-H", "radicals_formed": "[CH]=CNC(C=C)[N+](=O)[O-] + [H]", "bond_dissociation_enthalpy_kj_per_mol": 471}

C=CNC(F)C=C

{"bond": "C-N", "radicals_formed": "C=C[NH] + C=C[CH]F", "bond_dissociation_enthalpy_kj_per_mol": 266}
{"bond": "C-H", "radicals_formed": "C=CN[C](F)C=C + [H]", "bond_dissociation_enthalpy_kj_per_mol": 355}
{"bond": "N-H", "radicals_formed": "C=C[N]C(F)C=C + [H]", "bond_dissociation_enthalpy_kj_per_mol": 369}
{"bond": "C-F", "radicals_formed": "C=C[CH]NC=C + [F]", "bond_dissociation_enthalpy_kj_per_mol": 406}
{"bond": "C-C", "radicals_formed": "C=CN[CH]F + [CH]=C", "bond_dissociation_enthalpy_kj_per_mol": 420}
{"bond": "C-N", "radicals_formed": "[CH]=C + C=CC([NH])F", "bond_dissociation_enthalpy_kj_per_mol": 426}
{"bond": "C-H", "radicals_formed": "C=[C]NC(F)C=C + [H]", "bond_dissociation_enthalpy_kj_per_mol": 455}
{"bond": "C-H", "radicals_formed": "C=[C]C(F)NC=C + [H]", "bond_dissociation_enthalpy_kj_per_mol": 463}
{"bond": "C-H", "radicals_formed": "[CH]=CC(F)NC=C + [H]", "bond_dissociation_enthalpy_kj_per_mol": 469}
{"bond": "C-H", "radicals_formed": "[CH]=CNC(F)C=C + [H]", "bond_dissociation_enthalpy_kj_per_mol": 474}